**Computed conformers of COC(=O)C[C@@H](c1ncccn1)[C@H](N)NN (isolated molecules, atoms numbered as in the SMILES, hydrogens last, ±0.1 kcal/mol)**

conformer,shape,ΔE (kcal/mol)
1,C1-O2-C3-O4 0°; O2-C3-C5-C6 -174°; C3-C5-C6-C7 59°; C5-C6-C7-N8 37°; C5-C6-C13-N14 -171°; hydrogen bond N16-H···N14 2.29 Å,0.00
2,C1-O2-C3-O4 0°; O2-C3-C5-C6 166°; C3-C5-C6-C7 173°; C5-C6-C7-N8 54°; C5-C6-C13-N14 -46°,0.22
3,C1-O2-C3-O4 4°; O2-C3-C5-C6 133°; C3-C5-C6-C7 167°; C5-C6-C7-N8 93°; C5-C6-C13-N14 -176°,0.73
4,C1-O2-C3-O4 6°; O2-C3-C5-C6 111°; C3-C5-C6-C7 -71°; C5-C6-C7-N8 -110°; C5-C6-C13-N14 172°,1.17
5,C1-O2-C3-O4 -1°; O2-C3-C5-C6 -72°; C3-C5-C6-C7 -179°; C5-C6-C7-N8 -97°; C5-C6-C13-N14 -49°,2.36